Proton affinities, computed (gas phase, 298.15 K, from a machine-learned potential, ±2 kJ/mol)

CC(C)COC(=O)CN:

ion formed: atom, proton affinity (kJ/mol)
CC(C)COC(=O)C[NH3+]: N, 913.2
CC(C)COC(=[OH+])CN: O, 885.9

CC(C)COC(=O)COP(=O)(O)O:

CC(C)COC(=O)COP(O)(O)=[OH+]: O, 886.2
CC(C)COC(=[OH+])COP(=O)(O)O: O, 878.5
CC(C)COC(=O)C[OH+]P(=O)(O)O: O, 752.3

CC(C)COC(=O)CO[N+](=O)[O-]:

CC(C)COC(=[OH+])CO[N+](=O)[O-]: O, 810.1
CC(C)C[OH+]C(=O)CO[N+](=O)[O-]: O, 738.2

CC(C)COC(=O)CS:

CC(C)COC(=[OH+])CS: O, 850.6
CC(C)C[OH+]C(=O)CS: O, 773.8

CC(C)COC(=O)CS(C)(=O)=O:

CC(C)COC(=[OH+])CS(C)(=O)=O: O, 845.6
CC(C)COC(=O)CS(C)(=O)=[OH+]: O, 837.4

CC(C)COC(=O)Cc1ccccc1:

CC(C)COC(=[OH+])Cc1ccccc1: O, 868.7
CC(C)C[OH+]C(=O)Cc1ccccc1: O, 800.6

CC(C)COC(=O)Cc1cccs1:

CC(C)COC(=[OH+])Cc1cccs1: O, 865.1
CC(C)C[OH+]C(=O)Cc1cccs1: O, 796.4

CCC(=O)OCBr:

CCC(=[OH+])OCBr: O, 808.3

CCC(=O)OCC(=O)O:

CCC(=[OH+])OCC(=O)O: O, 835.4
CCC(=O)[OH+]CC(=O)O: O, 769.1

CCC(=O)OCC(F)(F)F:

CCC(=[OH+])OCC(F)(F)F: O, 795.0

CCC(=O)OCC(N)=O:

CCC(=O)OCC(N)=[OH+]: O, 887.4

CCC(=O)OCCCl:

CCC(=[OH+])OCCCl: O, 825.9
CCC(=O)[OH+]CCCl: O, 764.0